Bond dissociation enthalpies, calculated (isolated molecules, 298.15 K, from a machine-learned potential, ±0.02 eV)

NCc1ccncc1C(F)(F)F:

| bond | radicals formed | bond dissociation enthalpy (eV) |
| --- | --- | --- |
| C-N | [NH2] (amino radical) + [CH2]c1ccncc1C(F)(F)F | 3.215 |
| C-H | N[CH]c1ccncc1C(F)(F)F + [H] (hydrogen atom) | 3.391 |
| C-C | [CH2]N + FC(F)(F)c1[c]ccnc1 | 4.162 |
| N-H | [NH]Cc1ccncc1C(F)(F)F + [H] (hydrogen atom) | 4.317 |
| C-H | NCc1c[c]ncc1C(F)(F)F + [H] (hydrogen atom) | 4.672 |
| C-H | NCc1ccn[c]c1C(F)(F)F + [H] (hydrogen atom) | 4.685 |
| C-C | NCc1[c]cncc1 + F[C](F)F | 4.719 |
| C-H | NCc1[c]cncc1C(F)(F)F + [H] (hydrogen atom) | 4.919 |
| C-F | NCc1ccncc1[C](F)F + [F] (fluorine atom) | 5.191 |

CC(=O)OC(CN(C)C)c1ccccc1:

| bond | radicals formed | bond dissociation enthalpy (eV) |
| --- | --- | --- |
| C-C | CC(=O)O[CH]c1ccccc1 + [CH2]N(C)C | 3.006 |
| C-O | CC([O])=O + CN(C)C[CH]c1ccccc1 | 3.390 |
| C-N | C[N]CC(OC(C)=O)c1ccccc1 + [CH3] (methyl radical) | 3.417 |
| C-N | [CH2]C(OC(C)=O)c1ccccc1 + C[N]C | 3.504 |
| C-H | CC(=O)O[C](CN(C)C)c1ccccc1 + [H] (hydrogen atom) | 3.816 |
| C-H | CC(=O)OC([CH]N(C)C)c1ccccc1 + [H] (hydrogen atom) | 3.973 |
| C-H | [CH2]N(C)CC(OC(C)=O)c1ccccc1 + [H] (hydrogen atom) | 4.006 |
| C-C | [CH3] (methyl radical) + CN(C)CC(O[C]=O)c1ccccc1 | 4.090 |
| C-O | C[C]=O (acetyl radical) + CN(C)CC([O])c1ccccc1 | 4.149 |
| C-H | [CH2]C(=O)OC(CN(C)C)c1ccccc1 + [H] (hydrogen atom) | 4.323 |
| C-C | CC(=O)O[CH]CN(C)C + [c]1ccccc1 (phenyl radical) | 4.432 |
| C-H | CC(=O)OC(CN(C)C)c1c[c]ccc1 + [H] (hydrogen atom) | 4.883 |
| C-H | CC(=O)OC(CN(C)C)c1cc[c]cc1 + [H] (hydrogen atom) | 4.896 |
| C-H | CC(=O)OC(CN(C)C)c1[c]cccc1 + [H] (hydrogen atom) | 4.904 |

NCc1ccc2ccc(O)cc2n1:

| bond | radicals formed | bond dissociation enthalpy (eV) |
| --- | --- | --- |
| C-N | [NH2] (amino radical) + [CH2]c1ccc2ccc(O)cc2n1 | 3.242 |
| C-H | N[CH]c1ccc2ccc(O)cc2n1 + [H] (hydrogen atom) | 3.268 |
| O-H | NCc1ccc2ccc([O])cc2n1 + [H] (hydrogen atom) | 3.805 |
| C-C | [CH2]N + Oc1ccc2cc[c]nc2c1 | 3.968 |
| N-H | [NH]Cc1ccc2ccc(O)cc2n1 + [H] (hydrogen atom) | 4.323 |
| C-H | NCc1c[c]c2ccc(O)cc2n1 + [H] (hydrogen atom) | 4.865 |
| C-O | NCc1ccc2cc[c]cc2n1 + [OH] (hydroxyl radical) | 4.867 |
| C-H | NCc1ccc2[c]cc(O)cc2n1 + [H] (hydrogen atom) | 4.900 |
| C-H | NCc1[c]cc2ccc(O)cc2n1 + [H] (hydrogen atom) | 4.904 |
| C-H | NCc1ccc2c[c]c(O)cc2n1 + [H] (hydrogen atom) | 4.956 |
| C-H | NCc1ccc2ccc(O)[c]c2n1 + [H] (hydrogen atom) | 5.017 |